Computed geometry (gas phase, Å, at the energy minimum):

32
C13H11F5NOP
F -0.78 -4.51 2.88
H 2.35 3.44 -2.92
N -1.11 1.41 0.04
C 0.08 -1.90 2.34
C -1.59 -0.14 1.81
C -1.22 2.24 -3.04
C 0.86 1.43 -1.29
C -1.92 0.93 1.03
F 2.10 1.77 -0.81
C 1.29 -2.50 2.13
H 1.59 -3.34 2.74
H -1.54 2.98 -3.77
C 1.40 3.16 -3.37
H -2.85 1.46 1.16
P 0.13 2.99 -2.05
C 2.13 -2.01 1.11
H -0.88 1.34 -3.57
C 0.50 -0.30 0.57
F -2.25 -3.65 4.19
C 1.75 -0.94 0.34
H -2.26 -0.49 2.58
H -2.06 1.99 -2.40
H 3.08 -2.49 0.94
F 1.10 0.45 -2.22
H 1.52 2.25 -3.95
F -2.31 -3.24 2.08
C 0.04 0.83 -0.17
O -0.75 -2.34 3.38
C -1.51 -3.42 3.13
H 1.08 3.97 -4.02
H 2.40 -0.57 -0.44
C -0.35 -0.79 1.59
SMILES: CP(C)C(F)(F)c1nccc2c(OC(F)(F)F)cccc12